**Computed effects of one substituent (isolated molecules, 298.15 K, ±0.6 kcal/mol)**

Bond dissociation enthalpy

substituent: molecule | product | bond dissociation enthalpy (kcal/mol)
silyl: COC([SiH3])(CC1CCC1)OC | [CH2]OC([SiH3])(CC1CCC1)OC + [H] | 95.8
allyl: C=CCC(CC1CCC1)(OC)OC | [CH2]OC(CC=C)(CC1CCC1)OC + [H] | 96.0
trimethylsilyl: COC(CC1CCC1)(OC)[Si](C)(C)C | [CH2]OC(CC1CCC1)(OC)[Si](C)(C)C + [H] | 96.0
dimethylphosphino: COC(CC1CCC1)(OC)P(C)C | [CH2]OC(CC1CCC1)(OC)P(C)C + [H] | 96.2
dimethylamino: COC(CC1CCC1)(OC)N(C)C | [CH2]OC(CC1CCC1)(OC)N(C)C + [H] | 96.4
H: COC(CC1CCC1)OC | [CH2]OC(CC1CCC1)OC + [H] | 96.7

methyl: CC(=O)NCNS(=O)(=O)c1cccc(C)c1 | CC(=O)NC[NH] + Cc1cccc([S](=O)=O)c1 | 76.4
H: CC(=O)NCNS(=O)(=O)c1ccccc1 | CC(=O)NC[NH] + O=[S](=O)c1ccccc1 | 76.5
acetyl: CC(=O)NCNS(=O)(=O)c1cccc(C(C)=O)c1 | CC(=O)NC[NH] + CC(=O)c1cccc([S](=O)=O)c1 | 76.9
hydroxymethyl: CC(=O)NCNS(=O)(=O)c1cccc(CO)c1 | CC(=O)NC[NH] + O=[S](=O)c1cccc(CO)c1 | 76.9
hydroxy: CC(=O)NCNS(=O)(=O)c1cccc(O)c1 | CC(=O)NC[NH] + O=[S](=O)c1cccc(O)c1 | 77.4
methoxy: COc1cccc(S(=O)(=O)NCNC(C)=O)c1 | COc1cccc([S](=O)=O)c1 + CC(=O)NC[NH] | 77.4
ethyl: CCc1cccc(S(=O)(=O)NCNC(C)=O)c1 | CCc1cccc([S](=O)=O)c1 + CC(=O)NC[NH] | 77.7
amino: CC(=O)NCNS(=O)(=O)c1cccc(N)c1 | CC(=O)NC[NH] + Nc1cccc([S](=O)=O)c1 | 77.8
cyclopropyl: CC(=O)NCNS(=O)(=O)c1cccc(C2CC2)c1 | CC(=O)NC[NH] + O=[S](=O)c1cccc(C2CC2)c1 | 77.8
fluoro: CC(=O)NCNS(=O)(=O)c1cccc(F)c1 | CC(=O)NC[NH] + O=[S](=O)c1cccc(F)c1 | 77.9
vinyl: C=Cc1cccc(S(=O)(=O)NCNC(C)=O)c1 | C=Cc1cccc([S](=O)=O)c1 + CC(=O)NC[NH] | 77.9
nitro: CC(=O)NCNS(=O)(=O)c1cccc([N+](=O)[O-])c1 | CC(=O)NC[NH] + O=[N+]([O-])c1cccc([S](=O)=O)c1 | 78.0
mercapto: CC(=O)NCNS(=O)(=O)c1cccc(S)c1 | CC(=O)NC[NH] + O=[S](=O)c1cccc(S)c1 | 78.0
isopropyl: CC(=O)NCNS(=O)(=O)c1cccc(C(C)C)c1 | CC(=O)NC[NH] + CC(C)c1cccc([S](=O)=O)c1 | 78.1
cyano: CC(=O)NCNS(=O)(=O)c1cccc(C#N)c1 | CC(=O)NC[NH] + N#Cc1cccc([S](=O)=O)c1 | 78.1
formyl: CC(=O)NCNS(=O)(=O)c1cccc(C=O)c1 | CC(=O)NC[NH] + O=Cc1cccc([S](=O)=O)c1 | 78.1
ethynyl: C#Cc1cccc(S(=O)(=O)NCNC(C)=O)c1 | C#Cc1cccc([S](=O)=O)c1 + CC(=O)NC[NH] | 78.2
chloro: CC(=O)NCNS(=O)(=O)c1cccc(Cl)c1 | CC(=O)NC[NH] + O=[S](=O)c1cccc(Cl)c1 | 78.2
bromo: CC(=O)NCNS(=O)(=O)c1cccc(Br)c1 | CC(=O)NC[NH] + O=[S](=O)c1cccc(Br)c1 | 78.2
carboxy: CC(=O)NCNS(=O)(=O)c1cccc(C(=O)O)c1 | CC(=O)NC[NH] + O=C(O)c1cccc([S](=O)=O)c1 | 78.3
dimethylamino: CC(=O)NCNS(=O)(=O)c1cccc(N(C)C)c1 | CC(=O)NC[NH] + CN(C)c1cccc([S](=O)=O)c1 | 78.7
aminomethyl: CC(=O)NCNS(=O)(=O)c1cccc(CN)c1 | CC(=O)NC[NH] + NCc1cccc([S](=O)=O)c1 | 78.7
methylthio: CSc1cccc(S(=O)(=O)NCNC(C)=O)c1 | CSc1cccc([S](=O)=O)c1 + CC(=O)NC[NH] | 79.4
carbamoyl: CC(=O)NCNS(=O)(=O)c1cccc(C(N)=O)c1 | CC(=O)NC[NH] + NC(=O)c1cccc([S](=O)=O)c1 | 79.5

Proton affinity

substituent: molecule | product | proton affinity (kcal/mol)
nitro: O=[N+]([O-])c1ccn[nH]1 | O=[N+]([O-])c1cc[nH+][nH]1 | 197.3
cyano: N#Cc1ccn[nH]1 | N#Cc1cc[nH+][nH]1 | 198.8
carboxy: O=C(O)c1ccn[nH]1 | O=C(O)c1cc[nH+][nH]1 | 207.9
difluoromethyl: FC(F)c1ccn[nH]1 | FC(F)c1cc[nH+][nH]1 | 208.0
fluoro: Fc1ccn[nH]1 | Fc1cc[nH+][nH]1 | 208.4
chloro: Clc1ccn[nH]1 | Clc1cc[nH+][nH]1 | 209.4
trifluoromethoxy: FC(F)(F)Oc1ccn[nH]1 | FC(F)(F)Oc1cc[nH+][nH]1 | 209.5
acetyl: CC(=O)c1ccn[nH]1 | CC(=O)c1cc[nH+][nH]1 | 210.3
methoxycarbonyl: COC(=O)c1ccn[nH]1 | COC(=O)c1cc[nH+][nH]1 | 211.2
cyanomethyl: N#CCc1ccn[nH]1 | N#CCc1cc[nH+][nH]1 | 211.5
carbamoyl: NC(=O)c1ccn[nH]1 | NC(=O)c1cc[nH+][nH]1 | 211.7
4-nitrophenyl: O=[N+]([O-])c1ccc(-c2ccn[nH]2)cc1 | O=[N+]([O-])c1ccc(-c2cc[nH+][nH]2)cc1 | 212.3
mercapto: Sc1ccn[nH]1 | Sc1cc[nH+][nH]1 | 213.0
chloromethyl: ClCc1ccn[nH]1 | ClCc1cc[nH+][nH]1 | 215.1
silyl: [SiH3]c1ccn[nH]1 | [SiH3]c1cc[nH+][nH]1 | 215.5
oxiranyl: c1cc(C2CO2)[nH]n1 | c1cc(C2CO2)[nH][nH+]1 | 217.0
propynyl: CC#Cc1ccn[nH]1 | CC#Cc1cc[nH+][nH]1 | 217.2
hydroxy: Oc1ccn[nH]1 | Oc1cc[nH+][nH]1 | 217.2
dihydroxyboryl: OB(O)c1ccn[nH]1 | OB(O)c1cc[nH+][nH]1 | 217.7
4-chlorophenyl: Clc1ccc(-c2ccn[nH]2)cc1 | Clc1ccc(-c2cc[nH+][nH]2)cc1 | 217.7
4-fluorophenyl: Fc1ccc(-c2ccn[nH]2)cc1 | Fc1ccc(-c2cc[nH+][nH]2)cc1 | 218.1
dimethylphosphino: CP(C)c1ccn[nH]1 | CP(C)c1cc[nH+][nH]1 | 218.6
propargyl: C#CCc1ccn[nH]1 | C#CCc1cc[nH+][nH]1 | 219.0
acetoxy: CC(=O)Oc1ccn[nH]1 | CC(=O)Oc1cc[nH+][nH]1 | 219.5
isopropenyl: C=C(C)c1ccn[nH]1 | C=C(C)c1cc[nH+][nH]1 | 219.5
phenyl: c1ccc(-c2ccn[nH]2)cc1 | c1ccc(-c2cc[nH+][nH]2)cc1 | 220.0
methoxy: COc1ccn[nH]1 | COc1cc[nH+][nH]1 | 220.3
hydroxymethyl: OCc1ccn[nH]1 | OCc1cc[nH+][nH]1 | 220.5
allyl: C=CCc1ccn[nH]1 | C=CCc1cc[nH+][nH]1 | 220.5
isopropyl: CC(C)c1ccn[nH]1 | CC(C)c1cc[nH+][nH]1 | 220.8
phenoxy: c1ccc(Oc2ccn[nH]2)cc1 | c1ccc(Oc2cc[nH+][nH]2)cc1 | 221.6
methoxymethyl: COCc1ccn[nH]1 | COCc1cc[nH+][nH]1 | 221.7
carboxymethyl: O=C(O)Cc1ccn[nH]1 | O=C(O)Cc1cc[nH+][nH]1 | 221.8
4-methylphenyl: Cc1ccc(-c2ccn[nH]2)cc1 | Cc1ccc(-c2cc[nH+][nH]2)cc1 | 221.8
tert-butyl: CC(C)(C)c1ccn[nH]1 | CC(C)(C)c1cc[nH+][nH]1 | 221.9
trimethylsilyl: C[Si](C)(C)c1ccn[nH]1 | C[Si](C)(C)c1cc[nH+][nH]1 | 222.2
4-methoxyphenyl: COc1ccc(-c2ccn[nH]2)cc1 | COc1ccc(-c2cc[nH+][nH]2)cc1 | 223.3
aminomethyl: NCc1ccn[nH]1 | NCc1cc[nH+][nH]1 | 223.4
2-oxopropyl: CC(=O)Cc1ccn[nH]1 | CC(=O)Cc1cc[nH+][nH]1 | 224.1
4-aminophenyl: Nc1ccc(-c2ccn[nH]2)cc1 | Nc1ccc(-c2cc[nH+][nH]2)cc1 | 225.5